**Geometry and vibrations of COCCSC[SiH3], C4H12OSSi, calculated (isolated molecules, Å, at the energy minimum)**

19
COCCSC[SiH3] C4H12OSSi
H 0.014 -1.274 2.587
C -0.173 -0.565 1.769
C -1.166 -1.161 0.798
C 1.976 0.315 1.952
C -0.434 -0.110 -1.692
Si -0.681 1.210 -2.999
H 2.876 0.494 1.372
H 1.601 1.266 2.341
H -0.582 0.355 2.201
H -0.744 -2.042 0.313
H -0.508 2.548 -2.405
H 2.215 -0.340 2.795
O 1.033 -0.287 1.094
H -2.054 -1.473 1.349
H -0.427 -1.098 -2.157
H 0.322 1.018 -4.066
H -2.032 1.114 -3.584
S -1.758 -0.019 -0.471
H 0.522 0.050 -1.195

Harmonic vibrations (cm^-1): 28, 70, 89, 100, 144, 159, 225, 234, 286, 333, 504, 528, 561, 694, 735, 802, 828, 838, 942, 963, 969, 980, 1019, 1075, 1098, 1160, 1173, 1186, 1207, 1250, 1282, 1324, 1424, 1446, 1449, 1481, 1500, 1509, 1523, 2250, 2258, 2263, 2968, 2998, 3018, 3044, 3054, 3056, 3111, 3116, 3142
Zero-point energy: 403.1 kJ/mol
Entropy at 298.15 K (vibrations below 60 cm^-1 counted as 60): 425.9 J/(mol K)
Rotational constants (GHz): 2.654, 0.884, 0.708